# Bond strengths (computed, isolated molecules, 298.15 K, machine-learned potential, ±0.6 kcal/mol)

## C[Si](C)(C)c1cc(=O)cco1

| bond | radicals formed | bond dissociation enthalpy (kcal/mol) |
| --- | --- | --- |
| C-Si | [CH3] + C[Si](C)c1cc(=O)cco1 | 92.2 |
| C-H | [CH2][Si](C)(C)c1cc(=O)cco1 + [H] | 101.5 |
| C-Si | C[Si](C)C + O=c1c[c]occ1 | 104.7 |
| C-H | C[Si](C)(C)c1cc(=O)c[c]o1 + [H] | 111.6 |
| C-H | C[Si](C)(C)c1[c]c(=O)cco1 + [H] | 114.5 |
| C-H | C[Si](C)(C)c1cc(=O)[c]co1 + [H] | 115.9 |

## Cc1cc(=O)cco1

| bond | radicals formed | bond dissociation enthalpy (kcal/mol) |
| --- | --- | --- |
| C-H | [CH2]c1cc(=O)cco1 + [H] | 91.0 |
| C-C | [CH3] + O=c1c[c]occ1 | 107.3 |
| C-H | Cc1cc(=O)c[c]o1 + [H] | 112.6 |
| C-H | Cc1[c]c(=O)cco1 + [H] | 116.1 |
| C-H | Cc1cc(=O)[c]co1 + [H] | 116.4 |

## Cc1ccc(-c2cc(=O)cco2)cc1

| bond | radicals formed | bond dissociation enthalpy (kcal/mol) |
| --- | --- | --- |
| C-H | [CH2]c1ccc(-c2cc(=O)cco2)cc1 + [H] | 88.6 |
| C-C | [CH3] + O=c1ccoc(-c2cc[c]cc2)c1 | 104.0 |
| C-H | Cc1ccc(-c2cc(=O)c[c]o2)cc1 + [H] | 112.5 |
| C-H | Cc1[c]cc(-c2cc(=O)cco2)cc1 + [H] | 112.8 |
| C-H | Cc1c[c]c(-c2cc(=O)cco2)cc1 + [H] | 113.4 |
| C-H | Cc1ccc(-c2[c]c(=O)cco2)cc1 + [H] | 115.4 |
| C-H | Cc1ccc(-c2cc(=O)[c]co2)cc1 + [H] | 116.5 |
| C-C | Cc1cc[c]cc1 + O=c1c[c]occ1 | 120.6 |

## N#Cc1ccc(-c2cc(=O)cco2)cc1

| bond | radicals formed | bond dissociation enthalpy (kcal/mol) |
| --- | --- | --- |
| C-H | N#Cc1ccc(-c2cc(=O)c[c]o2)cc1 + [H] | 112.8 |
| C-H | N#Cc1c[c]c(-c2cc(=O)cco2)cc1 + [H] | 112.9 |
| C-H | N#Cc1[c]cc(-c2cc(=O)cco2)cc1 + [H] | 114.7 |
| C-H | N#Cc1ccc(-c2[c]c(=O)cco2)cc1 + [H] | 115.2 |
| C-H | N#Cc1ccc(-c2cc(=O)[c]co2)cc1 + [H] | 116.8 |
| C-C | N#Cc1cc[c]cc1 + O=c1c[c]occ1 | 119.1 |
| C-C | [C]#N + O=c1ccoc(-c2cc[c]cc2)c1 | 132.8 |

## O=C(O)c1cc(=O)cco1

| bond | radicals formed | bond dissociation enthalpy (kcal/mol) |
| --- | --- | --- |
| C-C | O=[C]O + O=c1c[c]occ1 | 102.3 |
| C-O | O=[C]c1cc(=O)cco1 + [OH] | 109.5 |
| O-H | [O]C(=O)c1cc(=O)cco1 + [H] | 111.1 |
| C-H | O=C(O)c1cc(=O)c[c]o1 + [H] | 113.4 |
| C-H | O=C(O)c1cc(=O)[c]co1 + [H] | 116.8 |
| C-H | O=C(O)c1[c]c(=O)cco1 + [H] | 117.1 |

## O=Cc1cc(=O)cco1

| bond | radicals formed | bond dissociation enthalpy (kcal/mol) |
| --- | --- | --- |
| C-H | O=[C]c1cc(=O)cco1 + [H] | 92.3 |
| C-C | [CH]=O + O=c1c[c]occ1 | 95.8 |
| C-H | O=Cc1cc(=O)c[c]o1 + [H] | 113.4 |
| C-H | O=Cc1[c]c(=O)cco1 + [H] | 116.7 |
| C-H | O=Cc1cc(=O)[c]co1 + [H] | 116.8 |

## O=c1ccoc(-c2ccc(C(F)(F)F)cc2)c1

| bond | radicals formed | bond dissociation enthalpy (kcal/mol) |
| --- | --- | --- |
| C-C | O=c1ccoc(-c2cc[c]cc2)c1 + F[C](F)F | 110.0 |
| C-H | O=c1c[c]oc(-c2ccc(C(F)(F)F)cc2)c1 + [H] | 112.8 |
| C-H | O=c1ccoc(-c2[c]cc(C(F)(F)F)cc2)c1 + [H] | 113.1 |
| C-H | O=c1ccoc(-c2c[c]c(C(F)(F)F)cc2)c1 + [H] | 114.6 |
| C-H | O=c1[c]c(-c2ccc(C(F)(F)F)cc2)occ1 + [H] | 115.4 |
| C-H | O=c1[c]coc(-c2ccc(C(F)(F)F)cc2)c1 + [H] | 116.7 |
| C-F | O=c1ccoc(-c2ccc([C](F)F)cc2)c1 + [F] | 117.0 |
| C-C | O=c1c[c]occ1 + FC(F)(F)c1cc[c]cc1 | 119.4 |

## O=c1ccoc(-c2ccc(Cl)cc2)c1

| bond | radicals formed | bond dissociation enthalpy (kcal/mol) |
| --- | --- | --- |
| C-Cl | O=c1ccoc(-c2cc[c]cc2)c1 + [Cl] | 96.8 |
| C-H | O=c1ccoc(-c2[c]cc(Cl)cc2)c1 + [H] | 112.5 |
| C-H | O=c1c[c]oc(-c2ccc(Cl)cc2)c1 + [H] | 112.6 |
| C-H | O=c1ccoc(-c2c[c]c(Cl)cc2)c1 + [H] | 114.7 |
| C-H | O=c1[c]c(-c2ccc(Cl)cc2)occ1 + [H] | 115.2 |
| C-H | O=c1[c]coc(-c2ccc(Cl)cc2)c1 + [H] | 116.7 |
| C-C | O=c1c[c]occ1 + Clc1cc[c]cc1 | 120.1 |